Calculated geometry (isolated molecules, Å, at the energy minimum):

33
C9H15BrFN4O2P
H -0.85 2.05 -1.88
H -2.44 0.67 -3.27
F -1.54 -1.65 -3.07
H -3.70 -0.29 -2.48
O 1.47 -3.72 0.08
H -3.78 1.48 -2.46
C -1.10 -1.47 -1.84
H 0.20 -3.14 -1.81
H 3.27 -0.79 1.43
H 2.97 1.05 3.26
C 3.02 -0.11 0.62
H 0.95 -0.56 2.56
N -0.17 -2.32 -1.38
N 0.95 -2.76 0.67
H 3.58 2.32 2.19
Br -3.65 0.70 0.35
O 1.11 -2.52 1.87
C -2.31 0.69 -1.13
H 2.66 -0.68 -0.24
H 3.92 0.42 0.31
C -1.55 2.01 -1.04
H -1.31 0.60 1.51
N -0.60 -0.11 1.41
H -2.24 2.84 -1.11
C 0.13 -1.93 -0.09
N 0.60 0.25 2.05
P 1.76 1.14 1.13
C -3.11 0.62 -2.42
C 2.68 1.83 2.55
H -0.97 2.09 -0.13
C -0.60 -0.79 0.22
C -1.42 -0.49 -0.93
H 2.06 2.57 3.06
SMILES: CP(C)NNc1c([N+](=O)[O-])[nH]c(F)c1C(C)(C)Br

43
C13H21BrN2O4S2
H 1.04 -2.73 0.21
C -0.13 -0.89 0.03
H -1.71 0.26 -4.60
C -1.46 -0.20 2.11
H -1.08 -1.11 3.97
C 0.41 1.20 4.25
C 0.27 -2.30 -0.43
H -2.86 0.94 0.34
H -0.43 1.10 -5.50
C -0.74 0.74 -4.52
C -0.50 -0.91 3.07
N 2.75 0.95 0.61
S 0.50 -0.46 -4.02
H -0.41 1.76 3.81
O 0.49 1.94 0.98
C -0.20 0.02 -1.25
H 0.75 -3.01 -2.47
C 0.68 -0.02 3.41
O -2.15 0.71 2.51
C -0.12 -1.02 -2.43
H -1.99 -1.72 0.78
H -0.58 -2.97 -0.43
O 1.79 -0.31 3.02
H 0.70 1.77 -2.13
H 0.09 0.88 5.24
H 1.31 1.80 4.32
H 3.65 1.40 0.52
H -1.19 1.72 -0.81
O 2.15 3.08 -0.49
C 0.98 0.99 -1.42
H -3.09 -0.41 -0.77
C -1.52 -0.73 0.69
H 1.87 0.50 -1.82
H -0.12 -1.83 2.65
C -2.35 0.18 -0.24
Br -1.90 -1.86 -2.72
H 1.81 -1.73 -1.86
H 0.63 -0.51 0.70
H -0.80 1.57 -3.82
N -1.42 0.81 -1.18
C 0.78 -2.11 -1.86
H 2.57 0.59 1.54
S 1.55 1.88 0.01
SMILES: CS[C@@]1(Br)CC[C@@H]2[C@@H](C(=O)CC(C)=O)CN[C@@]21CS(N)(=O)=O